## Bond strengths (calculated, gas phase, 298.15 K, some bonds left out, from a machine-learned potential, ±0.5 kcal/mol)

### COC(=O)CN[N+](=O)[O-]

bond,radicals formed,bond dissociation enthalpy (kcal/mol)
N-N,COC(=O)C[NH] + O=[N+][O-],49.8
C-N,[CH2]C(=O)OC + [NH][N+](=O)[O-],86.2
C-H,COC(=O)[CH]N[N+](=O)[O-] + [H],86.8
C-C,CO[C]=O + [CH2]N[N+](=O)[O-],86.9
C-O,[CH3] + [O]C(=O)CN[N+](=O)[O-],91.0
C-H,[CH2]OC(=O)CN[N+](=O)[O-] + [H],100.3
C-O,C[O] + O=[C]CN[N+](=O)[O-],101.9
N-H,COC(=O)C[N][N+](=O)[O-] + [H],104.4

### COC(=O)COC(=O)CBr

bond,radicals formed,bond dissociation enthalpy (kcal/mol)
C-Br,[CH2]C(=O)OCC(=O)OC + [Br],63.0
C-O,[CH2]C(=O)OC + [O]C(=O)CBr,83.7
C-O,[CH3] + [O]C(=O)COC(=O)CBr,90.3
C-C,COC(=O)CO[C]=O + [CH2]Br,90.7
C-C,CO[C]=O + [CH2]OC(=O)CBr,91.2
C-H,COC(=O)COC(=O)[CH]Br + [H],93.3
C-H,COC(=O)[CH]OC(=O)CBr + [H],94.3
C-O,COC(=O)C[O] + O=[C]CBr,99.5
C-H,[CH2]OC(=O)COC(=O)CBr + [H],100.4
C-O,C[O] + O=[C]COC(=O)CBr,100.8

### COC(=O)COC(=O)CC#N

bond,radicals formed,bond dissociation enthalpy (kcal/mol)
C-C,COC(=O)CO[C]=O + [CH2]C#N,84.5
C-O,[CH2]C(=O)OC + N#CCC([O])=O,85.6
C-O,[CH3] + N#CCC(=O)OCC([O])=O,91.0
C-H,COC(=O)COC(=O)[CH]C#N + [H],91.3
C-C,CO[C]=O + [CH2]OC(=O)CC#N,91.9
C-H,COC(=O)[CH]OC(=O)CC#N + [H],94.7
C-H,[CH2]OC(=O)COC(=O)CC#N + [H],100.3
C-O,C[O] + N#CCC(=O)OC[C]=O,101.2
C-O,COC(=O)C[O] + N#CC[C]=O,102.8
C-C,[CH2]C(=O)OCC(=O)OC + [C]#N,113.1

### COC(=O)COC(=O)CC(=O)OC

bond,radicals formed,bond dissociation enthalpy (kcal/mol)
C-O,[CH2]C(=O)OC + COC(=O)CC([O])=O,84.5
C-C,[CH2]C(=O)OCC(=O)OC + CO[C]=O,87.6
C-C,COC(=O)CO[C]=O + [CH2]C(=O)OC,88.9
C-O,COC(=O)COC(=O)CC([O])=O + [CH3],89.0
C-O,[CH3] + COC(=O)CC(=O)OCC([O])=O,89.8
C-C,CO[C]=O + [CH2]OC(=O)CC(=O)OC,91.4
C-H,COC(=O)[CH]OC(=O)CC(=O)OC + [H],93.7
C-H,COC(=O)[CH]C(=O)OCC(=O)OC + [H],96.8
C-H,[CH2]OC(=O)CC(=O)OCC(=O)OC + [H],99.9
C-H,[CH2]OC(=O)COC(=O)CC(=O)OC + [H],100.0
C-O,COC(=O)COC(=O)C[C]=O + C[O],100.4
C-O,C[O] + COC(=O)CC(=O)OC[C]=O,101.0
C-O,COC(=O)C[O] + COC(=O)C[C]=O,102.0

### COC(=O)COC(=O)CC(=O)OO

bond,radicals formed,bond dissociation enthalpy (kcal/mol)
O-O,COC(=O)COC(=O)CC([O])=O + [OH],47.4
C-O,COC(=O)COC(=O)C[C]=O + [O]O,82.9
C-O,[CH2]C(=O)OC + [O]C(=O)CC(=O)OO,86.8
C-C,COC(=O)CO[C]=O + [CH2]C(=O)OO,89.2
C-O,[CH3] + [O]C(=O)COC(=O)CC(=O)OO,91.8
C-C,CO[C]=O + [CH2]OC(=O)CC(=O)OO,92.9
C-H,COC(=O)[CH]OC(=O)CC(=O)OO + [H],95.8
O-H,COC(=O)COC(=O)CC(=O)O[O] + [H],98.3
C-H,COC(=O)COC(=O)[CH]C(=O)OO + [H],98.3
C-H,[CH2]OC(=O)COC(=O)CC(=O)OO + [H],101.3
C-O,C[O] + O=[C]COC(=O)CC(=O)OO,102.2
C-O,COC(=O)C[O] + O=[C]CC(=O)OO,103.7

### COC(=O)COC(=O)CC(C)(C)C

bond,radicals formed,bond dissociation enthalpy (kcal/mol)
C-O,[CH2]C(=O)OC + CC(C)(C)CC([O])=O,83.3
C-C,[CH2]C(=O)OCC(=O)OC + C[C](C)C,84.0
C-C,COC(=O)COC(=O)C[C](C)C + [CH3],87.5
C-O,[CH3] + CC(C)(C)CC(=O)OCC([O])=O,89.8
C-C,CO[C]=O + [CH2]OC(=O)CC(C)(C)C,91.7
C-H,COC(=O)[CH]OC(=O)CC(C)(C)C + [H],93.7
C-H,COC(=O)COC(=O)[CH]C(C)(C)C + [H],95.5
C-C,COC(=O)CO[C]=O + [CH2]C(C)(C)C,96.3
C-H,[CH2]OC(=O)COC(=O)CC(C)(C)C + [H],100.0
C-O,C[O] + CC(C)(C)CC(=O)OC[C]=O,100.7
C-O,COC(=O)C[O] + CC(C)(C)C[C]=O,102.1
C-H,[CH2]C(C)(C)CC(=O)OCC(=O)OC + [H],102.8

### COC(=O)COC(=O)CC(F)(F)F

bond,radicals formed,bond dissociation enthalpy (kcal/mol)
C-O,[CH2]C(=O)OC + [O]C(=O)CC(F)(F)F,85.3
C-O,[CH3] + [O]C(=O)COC(=O)CC(F)(F)F,90.7
C-C,CO[C]=O + [CH2]OC(=O)CC(F)(F)F,91.6
C-C,[CH2]C(=O)OCC(=O)OC + F[C](F)F,93.6
C-C,COC(=O)CO[C]=O + [CH2]C(F)(F)F,94.2
C-H,COC(=O)[CH]OC(=O)CC(F)(F)F + [H],94.5
C-H,[CH2]OC(=O)COC(=O)CC(F)(F)F + [H],100.2
C-H,COC(=O)COC(=O)[CH]C(F)(F)F + [H],100.5
C-O,C[O] + O=[C]COC(=O)CC(F)(F)F,101.2
C-O,COC(=O)C[O] + O=[C]CC(F)(F)F,102.0
C-F,COC(=O)COC(=O)C[C](F)F + [F],126.7

### COC(=O)COC(=O)CCN

bond,radicals formed,bond dissociation enthalpy (kcal/mol)
C-C,[CH2]C(=O)OCC(=O)OC + [CH2]N,80.8
C-O,[CH2]C(=O)OC + NCCC([O])=O,84.2
C-N,[CH2]CC(=O)OCC(=O)OC + [NH2],87.3
C-O,[CH3] + NCCC(=O)OCC([O])=O,89.9
C-C,CO[C]=O + [CH2]OC(=O)CCN,91.3
C-H,COC(=O)COC(=O)C[CH]N + [H],92.5
C-H,COC(=O)[CH]OC(=O)CCN + [H],94.9
C-H,COC(=O)COC(=O)[CH]CN + [H],95.6
C-C,COC(=O)CO[C]=O + [CH2]CN,97.3
C-H,[CH2]OC(=O)COC(=O)CCN + [H],100.1
C-O,C[O] + NCCC(=O)OC[C]=O,101.2
N-H,COC(=O)COC(=O)CC[NH] + [H],101.7
C-O,COC(=O)C[O] + NCC[C]=O,102.8